Computed bonds broken and formed (gas phase, 298.15 K, bond dissociation enthalpies in kJ/mol, ±1.8 kJ/mol):

CCCOCN + ammonia, N → ethylamine, CCN + COCN
Broken: C-C in CCCOCN 359, N-H in ammonia, N 449
Formed: C-N in ethylamine, CCN 356, C-H in COCN 401
ΔH = 808 - 757 = 51 kJ/mol